# Calculated conformers (gas phase, atoms numbered as in the SMILES, hydrogens last, ±0.4 kJ/mol)

## CP(C)[C@H]1C[C@]2(P(C)C)COC[C@@H](/N=C/c3ccccc3Br)[C@H]12

conformer	shape	energy above the lowest (kJ/mol)
1	C1-P2-C4-C5 79°; C5-C6-P7-C8 176°; C12-C13-N14-C15 -125°; N14-C15-C16-C17 -9°	0.00
2	C1-P2-C4-C5 -159°; C5-C6-P7-C8 177°; C12-C13-N14-C15 -129°; N14-C15-C16-C17 -11°	0.52
3	C1-P2-C4-C5 -162°; C5-C6-P7-C8 -69°; C12-C13-N14-C15 -126°; N14-C15-C16-C17 -8°	1.80
4	C1-P2-C4-C5 -43°; C5-C6-P7-C8 -66°; C12-C13-N14-C15 -118°; N14-C15-C16-C17 16°	1.82
5	C1-P2-C4-C5 81°; C5-C6-P7-C8 175°; C12-C13-N14-C15 13°; N14-C15-C16-C17 8°	4.93

## CP(C)[C@H]1C[C@]2(P(C)C)COC[C@@H](/N=C/c3ccccc3Br)[C@@H]12

conformer	shape	energy above the lowest (kJ/mol)
1	C1-P2-C4-C5 73°; C5-C6-P7-C8 -170°; C12-C13-N14-C15 -123°; N14-C15-C16-C17 21°; C5 on C6 equatorial; P7 on C6 axial; N14 on C13 axial; C4 on C23 equatorial	0.00
2	C1-P2-C4-C5 -179°; C5-C6-P7-C8 -65°; C12-C13-N14-C15 -14°; N14-C15-C16-C17 -17°; C5 on C6 equatorial; P7 on C6 axial; N14 on C13 axial; C4 on C23 equatorial	12.49
3	C1-P2-C4-C5 75°; C5-C6-P7-C8 35°; C12-C13-N14-C15 -121°; N14-C15-C16-C17 -16°	15.77
4	C1-P2-C4-C5 74°; C5-C6-P7-C8 35°; C12-C13-N14-C15 -123°; N14-C15-C16-C17 -19°	15.80

## CP(C)[C@H]1C[C@@]2(P(C)C)COC[C@H](/N=C/c3ccccc3Br)[C@H]12

conformer	shape	energy above the lowest (kJ/mol)
1	C1-P2-C4-C5 -180°; C5-C6-P7-C8 64°; C12-C13-N14-C15 131°; N14-C15-C16-C17 17°	0.00
2	C1-P2-C4-C5 79°; C5-C6-P7-C8 78°; C12-C13-N14-C15 128°; N14-C15-C16-C17 -14°	2.38
3	C1-P2-C4-C5 -69°; C5-C6-P7-C8 64°; C12-C13-N14-C15 130°; N14-C15-C16-C17 16°	2.41
4	C1-P2-C4-C5 -173°; C5-C6-P7-C8 77°; C12-C13-N14-C15 127°; N14-C15-C16-C17 -14°	4.70
5	C1-P2-C4-C5 -39°; C5-C6-P7-C8 77°; C12-C13-N14-C15 129°; N14-C15-C16-C17 -16°	6.42